Conformers, calculated (gas phase, atoms numbered as in the SMILES, hydrogens last, machine-learned potential, ±0.1 kcal/mol)

COc1nccc(NC(C)=O)n1

conformer: shape, ΔE (kcal/mol)
1: C1-O2-C3-N4 0°; C6-C7-N8-C9 0°; C7-N8-C9-C10 180°, 0.00
2: C1-O2-C3-N4 180°; C6-C7-N8-C9 0°; C7-N8-C9-C10 -178°, 0.88
3: C1-O2-C3-N4 0°; C6-C7-N8-C9 180°; C7-N8-C9-C10 1°, 2.78
4: C1-O2-C3-N4 -180°; C6-C7-N8-C9 180°; C7-N8-C9-C10 1°, 3.81
5: C1-O2-C3-N4 0°; C6-C7-N8-C9 0°; C7-N8-C9-C10 0°, 4.32

NCCN[C@H]1C[C@]1(B(O)OCO)C(N)=O

1: H16-N1-C2-C3 -76°; N1-C2-C3-N4 -58°; C2-C3-N4-C5 -75°; C3-N4-C5-C6 -165°; C6-C7-B8-O9 52°; hydrogen bond O9-H···N4 1.78 Å; hydrogen bond N14-H···O10 1.97 Å, 0.00
2: H16-N1-C2-C3 -60°; N1-C2-C3-N4 -180°; C2-C3-N4-C5 -178°; C3-N4-C5-C6 83°; C6-C7-B8-O9 173°; hydrogen bond O9-H···O15 1.85 Å; hydrogen bond O12-H···O9 2.17 Å, 5.36
3: H16-N1-C2-C3 46°; N1-C2-C3-N4 -62°; C2-C3-N4-C5 173°; C3-N4-C5-C6 -167°; C6-C7-B8-O9 -10°; hydrogen bond O9-H···O12 2.05 Å; hydrogen bond N14-H···O10 2.04 Å, 7.34
4: H16-N1-C2-C3 -71°; N1-C2-C3-N4 179°; C2-C3-N4-C5 -180°; C3-N4-C5-C6 -158°; C6-C7-B8-O9 -162°; hydrogen bond O12-H···O9 2.21 Å, 10.06
5: H16-N1-C2-C3 -81°; N1-C2-C3-N4 55°; C2-C3-N4-C5 170°; C3-N4-C5-C6 -164°; C6-C7-B8-O9 -32°; hydrogen bond O9-H···O12 2.04 Å, 11.47

NCCN[C@H]1C[C@@]1(B(O)OCO)C(N)=O

1: H16-N1-C2-C3 63°; N1-C2-C3-N4 -59°; C2-C3-N4-C5 -62°; C3-N4-C5-C6 -161°; C6-C7-B8-O9 40°; hydrogen bond O12-H···O15 1.81 Å, 0.00
2: H16-N1-C2-C3 68°; N1-C2-C3-N4 -56°; C2-C3-N4-C5 106°; C3-N4-C5-C6 92°; C6-C7-B8-O9 141°; hydrogen bond N4-H···O15 2.30 Å, 1.84
3: H16-N1-C2-C3 157°; N1-C2-C3-N4 57°; C2-C3-N4-C5 176°; C3-N4-C5-C6 89°; C6-C7-B8-O9 -28°; hydrogen bond O9-H···O12 2.05 Å, 3.76
4: H16-N1-C2-C3 -70°; N1-C2-C3-N4 -180°; C2-C3-N4-C5 75°; C3-N4-C5-C6 -180°; C6-C7-B8-O9 -14°; hydrogen bond N14-H···O10 2.00 Å, 4.13
5: H16-N1-C2-C3 -173°; N1-C2-C3-N4 64°; C2-C3-N4-C5 -170°; C3-N4-C5-C6 96°; C6-C7-B8-O9 -40°, 6.10

CP(C)[C@]1(NC(=O)Cn2ncnc2C(=O)O)CCCNC1

1: C1-P2-C4-N5 -44°; P2-C4-N5-C6 -52°; C4-N5-C6-O7 8°; N5-C6-C8-N9 178°; C6-C8-N9-N10 -102°; P2 on C4 equatorial; N5 on C4 axial; hydrogen bond O16-H···N12 2.14 Å, 0.00
2: C1-P2-C4-N5 59°; P2-C4-N5-C6 176°; C4-N5-C6-O7 8°; N5-C6-C8-N9 151°; C6-C8-N9-N10 112°; P2 on C4 axial; N5 on C4 equatorial; hydrogen bond O16-H···N12 2.15 Å, 2.51
3: C1-P2-C4-N5 -90°; P2-C4-N5-C6 73°; C4-N5-C6-O7 -6°; N5-C6-C8-N9 -165°; C6-C8-N9-N10 -112°; P2 on C4 axial; N5 on C4 equatorial, 4.51
4: C1-P2-C4-N5 40°; P2-C4-N5-C6 -175°; C4-N5-C6-O7 -2°; N5-C6-C8-N9 -60°; C6-C8-N9-N10 -81°; P2 on C4 axial; N5 on C4 equatorial; hydrogen bond N5-H···O15 2.14 Å, 5.39
5: C1-P2-C4-N5 -164°; P2-C4-N5-C6 179°; C4-N5-C6-O7 -3°; N5-C6-C8-N9 -87°; C6-C8-N9-N10 -90°; P2 on C4 axial; N5 on C4 equatorial; hydrogen bond N5-H···O15 2.09 Å; hydrogen bond O16-H···N12 2.10 Å, 6.49

CC(C)(C)[C@H](C(=O)[C@H]1O[C@H]1[Si](C)(C)C)c1ccc([N+](=O)[O-])nc1

1: C1-C2-C5-C6 -170°; C2-C5-C6-O7 -84°; C5-C6-C8-O9 27°; O9-C10-Si11-C12 -84°; C2-C5-C15-C16 80°, 0.00
2: C1-C2-C5-C6 70°; C2-C5-C6-O7 -72°; C5-C6-C8-O9 44°; O9-C10-Si11-C12 40°; C2-C5-C15-C16 -105°, 1.00
3: C1-C2-C5-C6 -55°; C2-C5-C6-O7 -24°; C5-C6-C8-O9 141°; O9-C10-Si11-C12 121°; C2-C5-C15-C16 84°, 1.34
4: C1-C2-C5-C6 68°; C2-C5-C6-O7 -80°; C5-C6-C8-O9 141°; O9-C10-Si11-C12 -121°; C2-C5-C15-C16 78°, 1.43
5: C1-C2-C5-C6 -53°; C2-C5-C6-O7 -77°; C5-C6-C8-O9 140°; O9-C10-Si11-C12 124°; C2-C5-C15-C16 -102°, 2.36

CC(C)(C)[C@H](C(=O)[C@H]1O[C@@H]1[Si](C)(C)C)c1ccc([N+](=O)[O-])nc1

1: C1-C2-C5-C6 -52°; C2-C5-C6-O7 -69°; C5-C6-C8-O9 -19°; O9-C10-Si11-C12 -169°; C2-C5-C15-C16 79°, 0.00
2: C1-C2-C5-C6 70°; C2-C5-C6-O7 -70°; C5-C6-C8-O9 -17°; O9-C10-Si11-C12 -45°; C2-C5-C15-C16 79°, 0.00
3: C1-C2-C5-C6 -51°; C2-C5-C6-O7 -69°; C5-C6-C8-O9 -20°; O9-C10-Si11-C12 67°; C2-C5-C15-C16 79°, 0.04
4: C1-C2-C5-C6 -169°; C2-C5-C6-O7 -70°; C5-C6-C8-O9 -16°; O9-C10-Si11-C12 77°; C2-C5-C15-C16 -100°, 1.06